**Vibrations (calculated, gas phase, harmonic)**

C1Cc2nn[nH]c2CCO1, C6H9N3O:

Frequencies (harmonic, cm-1): 90, 162, 226, 284, 337, 351, 432, 460, 543, 574, 636, 682, 717, 749, 827, 888, 952, 967, 1018, 1040, 1070, 1092, 1108, 1162, 1191, 1214, 1235, 1257, 1286, 1305, 1337, 1355, 1394, 1402, 1407, 1426, 1473, 1479, 1495, 1508, 1529, 1640, 3008, 3012, 3037, 3044, 3083, 3096, 3098, 3102, 3661
Zero-point energy: 415 kJ/mol
Entropy at 298.15 K (vibrations below 60 cm^-1 counted as 60): 364.7 J/(mol K)
Rotational constants (GHz): 2.628, 1.204, 0.869

C1Cc2nn[nH]c2OCN1, C5H8N4O:

Frequencies (harmonic, cm-1): 89, 169, 264, 287, 359, 383, 409, 491, 548, 563, 653, 680, 696, 717, 749, 866, 931, 947, 1002, 1023, 1043, 1070, 1142, 1194, 1221, 1247, 1258, 1276, 1321, 1357, 1369, 1390, 1399, 1425, 1483, 1488, 1502, 1526, 1540, 1658, 3023, 3047, 3063, 3092, 3100, 3150, 3573, 3670
Zero-point energy: 386 kJ/mol
Entropy at 298.15 K (vibrations below 60 cm^-1 counted as 60): 362.4 J/(mol K)
Rotational constants (GHz): 2.628, 1.262, 0.893

C1Cc2nnc3c(c2CN1)CSCO3, C9H11N3OS:

Frequencies (harmonic, cm-1): 66, 86, 127, 129, 199, 268, 287, 315, 349, 385, 413, 438, 466, 505, 508, 572, 620, 660, 687, 732, 767, 768, 784, 818, 875, 886, 894, 951, 969, 998, 1022, 1067, 1099, 1121, 1162, 1189, 1195, 1202, 1229, 1245, 1268, 1283, 1291, 1331, 1341, 1360, 1375, 1392, 1434, 1438, 1465, 1479, 1481, 1489, 1500, 1503, 1592, 1608, 3010, 3031, 3034, 3036, 3041, 3078, 3096, 3104, 3105, 3156, 3512
Zero-point energy: 526 kJ/mol
Entropy at 298.15 K (vibrations below 60 cm^-1 counted as 60): 437.5 J/(mol K)
Rotational constants (GHz): 1.318, 0.436, 0.339

C1Cc2nnoc2C1, C5H6N2O:

Frequencies (harmonic, cm-1): 129, 219, 247, 320, 449, 565, 641, 674, 718, 724, 838, 905, 909, 974, 1005, 1066, 1142, 1169, 1226, 1232, 1282, 1302, 1336, 1370, 1438, 1461, 1490, 1504, 1520, 1639, 3056, 3059, 3075, 3111, 3115, 3134
Zero-point energy: 287 kJ/mol
Entropy at 298.15 K (vibrations below 60 cm^-1 counted as 60): 331.2 J/(mol K)
Rotational constants (GHz): 4.734, 2.070, 1.487

C1Cc2nnsc2[C@@H](CC[C@@]23CCNC[C@@H]2N3)C1, C13H20N4S:

Frequencies (harmonic, cm-1): 32, 33, 54, 85, 123, 142, 161, 190, 194, 255, 308, 319, 354, 364, 385, 402, 410, 418, 439, 481, 497, 554, 563, 581, 625, 643, 666, 697, 703, 796, 821, 821, 841, 864, 885, 895, 914, 930, 949, 957, 965, 986, 996, 1038, 1054, 1072, 1088, 1094, 1110, 1114, 1133, 1146, 1163, 1176, 1190, 1206, 1217, 1226, 1239, 1242, 1262, 1272, 1289, 1307, 1313, 1323, 1333, 1343, 1354, 1357, 1380, 1382, 1390, 1399, 1407, 1411, 1430, 1465, 1479, 1485, 1488, 1488, 1494, 1497, 1502, 1503, 1514, 1556, 2948, 2952, 3008, 3017, 3026, 3029, 3031, 3034, 3038, 3062, 3068, 3075, 3084, 3090, 3094, 3096, 3111, 3141, 3455, 3560
Zero-point energy: 862 kJ/mol
Entropy at 298.15 K (vibrations below 60 cm^-1 counted as 60): 525.4 J/(mol K)
Rotational constants (GHz): 0.819, 0.201, 0.177

C1Cc2nnsc2[C@@H](CC[C@]23CCNC[C@@H]2N3)C1, C13H20N4S:

Frequencies (harmonic, cm-1): 42, 58, 65, 98, 129, 143, 174, 207, 218, 248, 269, 315, 328, 357, 393, 403, 410, 438, 457, 498, 515, 531, 547, 574, 594, 626, 646, 692, 701, 766, 796, 816, 822, 841, 861, 884, 889, 906, 937, 948, 965, 980, 1022, 1024, 1042, 1049, 1056, 1072, 1076, 1088, 1101, 1113, 1136, 1170, 1186, 1190, 1209, 1212, 1242, 1254, 1259, 1271, 1274, 1286, 1295, 1309, 1312, 1321, 1337, 1358, 1372, 1378, 1387, 1392, 1399, 1407, 1415, 1460, 1481, 1481, 1486, 1493, 1498, 1502, 1503, 1520, 1528, 1553, 2974, 2995, 3017, 3017, 3027, 3038, 3044, 3045, 3052, 3065, 3082, 3083, 3089, 3098, 3099, 3104, 3106, 3110, 3482, 3558
Zero-point energy: 859 kJ/mol
Entropy at 298.15 K (vibrations below 60 cm^-1 counted as 60): 521.1 J/(mol K)
Rotational constants (GHz): 0.657, 0.306, 0.268